## Acidities (calculated, gas phase, 298.15 K, machine-learned potential, ±1.9 kJ/mol)

### CCNCC(=O)O

| ion formed | atom | deprotonation enthalpy (kJ/mol) |
| --- | --- | --- |
| CCNCC(=O)[O-] | O | 1427 |
| CCN[CH-]C(=O)O | C | 1538 |

### COC(=O)NCC(=O)O

| ion formed | atom | deprotonation enthalpy (kJ/mol) |
| --- | --- | --- |
| COC(=O)NCC(=O)[O-] | O | 1391 |
| COC(=O)[N-]CC(=O)O | N | 1424 |
| COC(=O)N[CH-]C(=O)O | C | 1501 |

### COCNCC(=O)O

| ion formed | atom | deprotonation enthalpy (kJ/mol) |
| --- | --- | --- |
| COCNCC(=O)[O-] | O | 1414 |
| COCN[CH-]C(=O)O | C | 1527 |